**Conformers, computed (isolated molecules, atoms numbered as in the SMILES, hydrogens last, ±0.4 kJ/mol)**

O=[N+]([O-])/C=C(/O)CF

conformer,shape,energy above the lowest (kJ/mol)
1,O1-N2-C4-C5 0°; C4-C5-O6-H10 -180°; C4-C5-C7-F8 180°,0.0
2,O1-N2-C4-C5 180°; C4-C5-O6-H10 0°; C4-C5-C7-F8 180°,20.6
3,O1-N2-C4-C5 -172°; C4-C5-O6-H10 6°; C4-C5-C7-F8 -102°,26.2

O=[N+]([O-])/C=C(/O)Cc1ccccc1

conformer,shape,energy above the lowest (kJ/mol)
1,O1-N2-C4-C5 180°; C4-C5-O6-H15 -180°; C4-C5-C7-C8 -179°; C5-C7-C8-C9 94°,0.0
2,O1-N2-C4-C5 -6°; C4-C5-O6-H15 177°; C4-C5-C7-C8 -171°; C5-C7-C8-C9 84°,0.1
3,O1-N2-C4-C5 175°; C4-C5-O6-H15 -4°; C4-C5-C7-C8 99°; C5-C7-C8-C9 -94°,3.5

O=[N+]([O-])/C=C(\O)Cc1ccccc1

conformer,shape,energy above the lowest (kJ/mol)
1,O1-N2-C4-C5 -180°; C4-C5-O6-H15 0°; C4-C5-C7-C8 0°; C5-C7-C8-C9 -90°; hydrogen bond O6-H···O3 1.69 Å,0.0
2,O1-N2-C4-C5 0°; C4-C5-O6-H15 1°; C4-C5-C7-C8 -111°; C5-C7-C8-C9 -86°; hydrogen bond O6-H···O1 1.70 Å,3.1
3,O1-N2-C4-C5 -180°; C4-C5-O6-H15 1°; C4-C5-C7-C8 -108°; C5-C7-C8-C9 -75°; hydrogen bond O6-H···O3 1.69 Å,3.4
4,O1-N2-C4-C5 -1°; C4-C5-O6-H15 0°; C4-C5-C7-C8 112°; C5-C7-C8-C9 108°; hydrogen bond O6-H···O1 1.70 Å,3.6

O=[N+]([O-])C/C(O)=C/Br

conformer,shape,energy above the lowest (kJ/mol)
1,O1-N2-C4-C5 37°; N2-C4-C5-O6 67°; C4-C5-O6-H11 -177°,0.0
2,O1-N2-C4-C5 90°; N2-C4-C5-O6 179°; C4-C5-O6-H11 180°,4.8
3,O1-N2-C4-C5 123°; N2-C4-C5-O6 60°; C4-C5-O6-H11 -24°; hydrogen bond O6-H···O3 1.97 Å,5.7
4,O1-N2-C4-C5 90°; N2-C4-C5-O6 -180°; C4-C5-O6-H11 0°,31.2

O=[N+]([O-])C/C(O)=C/C1CCC1

conformer,shape,energy above the lowest (kJ/mol)
1,O1-N2-C4-C5 -123°; N2-C4-C5-O6 -63°; C4-C5-O6-H14 28°; C5-C7-C8-C9 -125°; hydrogen bond O6-H···O3 1.98 Å,0.0
2,O1-N2-C4-C5 -122°; N2-C4-C5-O6 -62°; C4-C5-O6-H14 26°; C5-C7-C8-C9 -53°; hydrogen bond O6-H···O3 1.97 Å,5.9
3,O1-N2-C4-C5 59°; N2-C4-C5-O6 -62°; C4-C5-O6-H14 24°; C5-C7-C8-C9 80°; hydrogen bond O6-H···O1 1.99 Å,8.6

O=[N+]([O-])C/C(O)=C\C1CCC1

conformer,shape,energy above the lowest (kJ/mol)
1,O1-N2-C4-C5 -121°; N2-C4-C5-O6 -67°; C4-C5-O6-H14 31°; C5-C7-C8-C9 126°; hydrogen bond O6-H···O3 2.01 Å,0.0
2,O1-N2-C4-C5 -121°; N2-C4-C5-O6 -67°; C4-C5-O6-H14 32°; C5-C7-C8-C9 -176°; hydrogen bond O6-H···O3 2.02 Å,4.2
3,O1-N2-C4-C5 -49°; N2-C4-C5-O6 -73°; C4-C5-O6-H14 173°; C5-C7-C8-C9 130°,5.2
4,O1-N2-C4-C5 -57°; N2-C4-C5-O6 67°; C4-C5-O6-H14 -33°; C5-C7-C8-C9 134°; hydrogen bond O6-H···O1 2.01 Å,5.2
5,O1-N2-C4-C5 -123°; N2-C4-C5-O6 -66°; C4-C5-O6-H14 32°; C5-C7-C8-C9 -73°; hydrogen bond O6-H···O3 2.01 Å,8.4